Isomers, calculated (gas phase, 298.15 K, ±0.3 kcal/mol)

C4H8FNO

isomer: enthalpy above the lowest of these (kcal/mol)
C/C(CCF)=N/O: 51.7
OCC[N@@]1C[C@@H]1F: 52.9
N[C@@H](CF)CC=O: 26.5
N/C=C\[C@@H](O)CF: 31.9
C[C@@H](F)CC(N)=O: 0.0
NCO/C=C/CF: 40.9
COC[C@@H]1C[N@@]1F: 100.2
CO[C@@H]1N[C@H]1CF: 57.3
CN(C=O)CCF: 19.0
N=C(F)CCCO: 20.9
NC[C@@H](F)CC=O: 25.4
N[C@@H]1CO[C@H](F)C1: 21.1

C11H10F3NO

Nc1ccc(/C=C\C=C\OC(F)(F)F)cc1: 2.8
Nc1ccc(/C=C/C=C\OC(F)(F)F)cc1: 0.0
Nc1ccc(/C=C/C=C/OC(F)(F)F)cc1: 0.6
Nc1ccc(/C=C\C=C/OC(F)(F)F)cc1: 2.4